Conformers of CC(C)(C)[C@@H]1CS[C@H]1B(O)O (computed, gas phase, atoms numbered as in the SMILES, hydrogens last, machine-learned potential, ±0.004 eV):

conformer  shape                                                                        energy above the lowest (eV)
1          C1-C2-C5-C6 -63°; S7-C8-B9-O10 105°; C8-B9-O10-H25 -177°; C8-B9-O11-H26 0°   0.000
2          C1-C2-C5-C6 175°; S7-C8-B9-O10 -178°; C8-B9-O10-H25 2°; C8-B9-O11-H26 -2°    0.013
3          C1-C2-C5-C6 55°; S7-C8-B9-O10 99°; C8-B9-O10-H25 -176°; C8-B9-O11-H26 0°     0.025
4          C1-C2-C5-C6 57°; S7-C8-B9-O10 -81°; C8-B9-O10-H25 176°; C8-B9-O11-H26 -176°  0.119